Torsional energies, computed (isolated molecules, the rest relaxed at each angle, atoms numbered as in the SMILES, hydrogens last, ±0.4 kJ/mol)

C[C@@H](Br)Oc1ccccc1:

| C1-C2-O4-C5 angle (degrees) | relative energy (kJ/mol) |
| --- | --- |
| 0 | 27 |
| 15 | 31 |
| 30 | 30 |
| 45 | 26 |
| 60 | 22 |
| 75 | 19 |
| 90 | 17 |
| 105 | 17 |
| 120 | 15 |
| 135 | 7 |
| 150 | 2 |
| 165 | 0 |
| 180 | 3 |
| 195 | 10 |
| 210 | 20 |
| 225 | 29 |
| 240 | 33 |
| 255 | 30 |
| 270 | 25 |
| 285 | 20 |
| 300 | 16 |
| 315 | 14 |
| 330 | 15 |
| 345 | 20 |

C[C@@H](Cl)c1ccc(C(F)(F)F)cc1:

| C6-C7-C8-F9 angle (degrees) | relative energy (kJ/mol) |
| --- | --- |
| 0 | 0 |
| 15 | 0 |
| 30 | 0 |
| 45 | 0 |
| 60 | 0 |
| 75 | 0 |
| 90 | 0 |
| 105 | 0 |
| 120 | 0 |
| 135 | 0 |
| 150 | 0 |
| 165 | 0 |
| 180 | 0 |
| 195 | 0 |
| 210 | 0 |
| 225 | 0 |
| 240 | 0 |
| 255 | 0 |
| 270 | 0 |
| 285 | 1 |
| 300 | 0 |
| 315 | 0 |
| 330 | 0 |
| 345 | 0 |

CCc1ccc(C(C)C)s1:

| C1-C2-C3-C4 angle (degrees) | relative energy (kJ/mol) |
| --- | --- |
| 0 | 1 |
| 15 | 2 |
| 30 | 2 |
| 45 | 3 |
| 60 | 3 |
| 75 | 2 |
| 90 | 1 |
| 105 | 0 |
| 120 | 0 |
| 135 | 1 |
| 150 | 2 |
| 165 | 4 |
| 180 | 5 |
| 195 | 4 |
| 210 | 2 |
| 225 | 1 |
| 240 | 0 |
| 255 | 0 |
| 270 | 1 |
| 285 | 2 |
| 300 | 3 |
| 315 | 3 |
| 330 | 2 |
| 345 | 2 |

O=C1C[C@@H](c2ccc([N+](=O)[O-])cc2)CO1:

| C7-C8-N9-O10 angle (degrees) | relative energy (kJ/mol) |
| --- | --- |
| 0 | 0 |
| 15 | 1 |
| 30 | 4 |
| 45 | 9 |
| 60 | 15 |
| 75 | 21 |
| 90 | 23 |
| 105 | 21 |
| 120 | 15 |
| 135 | 9 |
| 150 | 4 |
| 165 | 1 |
| 180 | 0 |
| 195 | 1 |
| 210 | 4 |
| 225 | 9 |
| 240 | 15 |
| 255 | 21 |
| 270 | 23 |
| 285 | 21 |
| 300 | 15 |
| 315 | 9 |
| 330 | 4 |
| 345 | 1 |